## Computed conformers (isolated molecules, atoms numbered as in the SMILES, hydrogens last, from a machine-learned potential, ±0.004 eV)

### N[C@@H]1CCS[C@H](CN2CC2)N1

conformer  shape                                                                                             energy above the lowest (eV)
1          H12-N1-C2-C3 -175°; S5-C6-C7-N8 63°; C6-C7-N8-C9 -165°; N1 on C2 equatorial; C7 on C6 equatorial  0.000
2          H12-N1-C2-C3 55°; S5-C6-C7-N8 -70°; C6-C7-N8-C9 -165°; N1 on C2 equatorial; C7 on C6 equatorial   0.017
3          H12-N1-C2-C3 55°; S5-C6-C7-N8 165°; C6-C7-N8-C9 94°; N1 on C2 equatorial; C7 on C6 equatorial     0.018
4          H12-N1-C2-C3 -62°; S5-C6-C7-N8 176°; C6-C7-N8-C9 -159°; N1 on C2 equatorial; C7 on C6 equatorial  0.027
5          H12-N1-C2-C3 -63°; S5-C6-C7-N8 179°; C6-C7-N8-C9 100°; N1 on C2 equatorial; C7 on C6 equatorial   0.054

### OB(O/C=C\c1cnsn1)c1nnns1

conformer  shape                                                                                       energy above the lowest (eV)
1          H16-O1-B2-O3 -180°; O1-B2-O3-C4 1°; B2-O3-C4-C5 180°; C4-C5-C6-C7 1°; O1-B2-C11-N12 0°      0.000
2          H16-O1-B2-O3 180°; O1-B2-O3-C4 0°; B2-O3-C4-C5 -179°; C4-C5-C6-C7 -178°; O1-B2-C11-N12 -1°  0.062
3          H16-O1-B2-O3 0°; O1-B2-O3-C4 -179°; B2-O3-C4-C5 180°; C4-C5-C6-C7 0°; O1-B2-C11-N12 -177°   0.138
4          H16-O1-B2-O3 1°; O1-B2-O3-C4 1°; B2-O3-C4-C5 180°; C4-C5-C6-C7 1°; O1-B2-C11-N12 178°       0.232

### COc1ccc2nc(F)[nH]c2c1

conformer  shape             energy above the lowest (eV)
1          C1-O2-C3-C4 180°  0.000
2          C1-O2-C3-C4 -1°   0.008

### NC(=O)[C@@H]1CC[C@@H](CCO)N[C@@H]2CNCS[C@H]2C1

conformer  shape                                                                                                                                                                     energy above the lowest (eV)
1          H19-N1-C2-O3 170°; N1-C2-C4-C5 -152°; C6-C7-C8-C9 60°; C7-C8-C9-O10 -180°; C8-C9-O10-H31 -177°; N11 on C12 equatorial; C18 on C17 equatorial                              0.000
2          H19-N1-C2-O3 -7°; N1-C2-C4-C5 86°; C6-C7-C8-C9 58°; C7-C8-C9-O10 67°; C8-C9-O10-H31 -38°; N11 on C12 equatorial; C18 on C17 equatorial; hydrogen bond O10-H···N11 1.97 Å  0.002
3          H19-N1-C2-O3 176°; N1-C2-C4-C5 -151°; C6-C7-C8-C9 54°; C7-C8-C9-O10 58°; C8-C9-O10-H31 -65°; N11 on C12 equatorial; C18 on C17 equatorial                                 0.007
4          H19-N1-C2-O3 10°; N1-C2-C4-C5 -151°; C6-C7-C8-C9 -76°; C7-C8-C9-O10 175°; C8-C9-O10-H31 59°; N11 on C12 equatorial; C18 on C17 equatorial                                 0.016
5          H19-N1-C2-O3 3°; N1-C2-C4-C5 -145°; C6-C7-C8-C9 -166°; C7-C8-C9-O10 179°; C8-C9-O10-H31 180°; N11 on C12 equatorial; C18 on C17 equatorial                                0.046

### NC(=O)[C@@H]1CC[C@@H](CCO)N[C@H]2CNCS[C@@H]2C1

conformer  shape                                                                                                                                                                           energy above the lowest (eV)
1          H19-N1-C2-O3 7°; N1-C2-C4-C5 -149°; C6-C7-C8-C9 58°; C7-C8-C9-O10 59°; C8-C9-O10-H31 -52°; N11 on C12 equatorial; C18 on C17 equatorial; hydrogen bond O10-H···N11 2.13 Å       0.000
2          H19-N1-C2-O3 169°; N1-C2-C4-C5 -94°; C6-C7-C8-C9 -171°; C7-C8-C9-O10 -77°; C8-C9-O10-H31 -177°; N11 on C12 equatorial; C18 on C17 equatorial; hydrogen bond N11-H···O10 2.10 Å  0.009
3          H19-N1-C2-O3 -6°; N1-C2-C4-C5 -90°; C6-C7-C8-C9 -169°; C7-C8-C9-O10 -174°; C8-C9-O10-H31 -179°; N11 on C12 equatorial; C18 on C17 equatorial                                    0.020
4          H19-N1-C2-O3 -9°; N1-C2-C4-C5 69°; C6-C7-C8-C9 -178°; C7-C8-C9-O10 59°; C8-C9-O10-H31 70°; N11 on C12 equatorial; C18 on C17 equatorial                                         0.028
5          H19-N1-C2-O3 -169°; N1-C2-C4-C5 89°; C6-C7-C8-C9 -171°; C7-C8-C9-O10 -76°; C8-C9-O10-H31 -177°; N11 on C12 equatorial; C18 on C17 equatorial; hydrogen bond N11-H···O10 2.11 Å  0.029

### COCCO[C@@H](Cl)OC(=O)CNc1noc(P(C)C)n1

conformer  shape                                                                                         energy above the lowest (eV)
1          C1-O2-C3-C4 -178°; O2-C3-C4-O5 -169°; C3-C4-O5-C6 -60°; C4-O5-C6-Cl7 -176°; O5-C6-O8-C9 158°  0.000
2          C1-O2-C3-C4 -83°; O2-C3-C4-O5 75°; C3-C4-O5-C6 88°; C4-O5-C6-Cl7 82°; O5-C6-O8-C9 89°         0.046
3          C1-O2-C3-C4 84°; O2-C3-C4-O5 -82°; C3-C4-O5-C6 161°; C4-O5-C6-Cl7 72°; O5-C6-O8-C9 77°        0.047
4          C1-O2-C3-C4 82°; O2-C3-C4-O5 180°; C3-C4-O5-C6 176°; C4-O5-C6-Cl7 -64°; O5-C6-O8-C9 151°      0.058
5          C1-O2-C3-C4 -167°; O2-C3-C4-O5 76°; C3-C4-O5-C6 -74°; C4-O5-C6-Cl7 111°; O5-C6-O8-C9 79°      0.062